Computed conformers (isolated molecules, atoms numbered as in the SMILES, hydrogens last, ±0.1 kcal/mol)

CN[C@H]1CCCO[C@@H]1C(=O)Oc1cccc([N+](=O)[O-])c1

conformer	shape	energy above the lowest (kcal/mol)
1	C1-N2-C3-C4 76°; O7-C8-C9-O10 156°; C8-C9-O11-C12 -177°; C9-O11-C12-C13 -123°; C15-C16-N17-O18 -178°; N2 on C3 equatorial; C9 on C8 equatorial; hydrogen bond N2-H···O10 2.23 Å	0.00
2	C1-N2-C3-C4 70°; O7-C8-C9-O10 112°; C8-C9-O11-C12 179°; C9-O11-C12-C13 113°; C15-C16-N17-O18 -2°; N2 on C3 equatorial; C9 on C8 equatorial	0.03
3	C1-N2-C3-C4 56°; O7-C8-C9-O10 0°; C8-C9-O11-C12 -178°; C9-O11-C12-C13 -112°; C15-C16-N17-O18 -179°; N2 on C3 axial; C9 on C8 axial	0.50
4	C1-N2-C3-C4 58°; O7-C8-C9-O10 -152°; C8-C9-O11-C12 178°; C9-O11-C12-C13 59°; C15-C16-N17-O18 180°; N2 on C3 axial; C9 on C8 axial	0.52
5	C1-N2-C3-C4 -56°; O7-C8-C9-O10 120°; C8-C9-O11-C12 -178°; C9-O11-C12-C13 -73°; C15-C16-N17-O18 -179°; N2 on C3 equatorial; C9 on C8 equatorial	0.75

O=C1C[C@H](Cl)CCN1C(F)(F)F

conformer	shape	energy above the lowest (kcal/mol)
1	C7-N8-C9-F10 -90°	0.00
2	C7-N8-C9-F10 -149°	0.35
3	C7-N8-C9-F10 -148°	2.70
4	C7-N8-C9-F10 -84°	2.94
5	C7-N8-C9-F10 -152°	3.41